**Calculated vibrations (isolated molecules, harmonic)**

CS(=O)(=O)c1ccccc1/C=C\[C@@]12CCCC[C@H]1CC2, C17H22O2S:

Frequencies (harmonic, cm-1): 36, 47, 67, 74, 106, 125, 160, 164, 202, 209, 226, 233, 282, 297, 309, 328, 337, 345, 376, 412, 432, 452, 471, 494, 499, 530, 542, 560, 582, 630, 668, 682, 727, 752, 771, 781, 790, 800, 821, 828, 846, 898, 899, 912, 928, 948, 955, 975, 978, 988, 1001, 1012, 1022, 1022, 1050, 1064, 1077, 1082, 1105, 1136, 1147, 1159, 1179, 1182, 1187, 1189, 1205, 1221, 1238, 1257, 1265, 1268, 1286, 1291, 1311, 1325, 1341, 1348, 1349, 1358, 1368, 1374, 1381, 1436, 1441, 1456, 1464, 1476, 1484, 1487, 1492, 1500, 1502, 1508, 1512, 1608, 1639, 1670, 2992, 3021, 3029, 3034, 3038, 3053, 3058, 3072, 3074, 3079, 3086, 3098, 3119, 3132, 3142, 3165, 3176, 3185, 3188, 3204, 3219, 3228
Zero-point energy: 941.1 kJ/mol
Entropy at 298.15 K (vibrations below 60 cm^-1 counted as 60): 565.2 J/(mol K)
Rotational constants (GHz): 0.538, 0.213, 0.183

CS(=O)(=O)c1ccccc1/N=C(\O)c1ccccn1, C13H12N2O3S:

Frequencies (harmonic, cm-1): 24, 36, 52, 76, 85, 114, 158, 164, 197, 212, 231, 274, 308, 323, 331, 373, 413, 432, 452, 463, 513, 533, 549, 561, 595, 632, 682, 693, 700, 713, 746, 761, 766, 790, 817, 850, 858, 902, 920, 976, 981, 982, 989, 1004, 1018, 1021, 1055, 1060, 1086, 1112, 1143, 1151, 1165, 1174, 1188, 1253, 1274, 1289, 1317, 1321, 1338, 1346, 1368, 1421, 1456, 1471, 1478, 1485, 1502, 1512, 1615, 1620, 1640, 1648, 1760, 3056, 3164, 3175, 3186, 3189, 3199, 3200, 3207, 3217, 3217, 3226, 3588
Zero-point energy: 616.9 kJ/mol
Entropy at 298.15 K (vibrations below 60 cm^-1 counted as 60): 541.5 J/(mol K)
Rotational constants (GHz): 0.660, 0.229, 0.195

CS(=O)(=O)c1ccccc1NC(=O)[C@@H]1CCOC1, C12H15NO4S:

Frequencies (harmonic, cm-1): 29, 42, 64, 90, 95, 104, 120, 173, 200, 210, 229, 243, 282, 302, 316, 333, 352, 415, 436, 460, 510, 521, 548, 560, 631, 661, 692, 714, 730, 735, 776, 796, 810, 839, 878, 902, 910, 938, 953, 976, 983, 986, 989, 1002, 1012, 1060, 1073, 1092, 1108, 1129, 1153, 1172, 1182, 1204, 1239, 1252, 1262, 1287, 1299, 1314, 1320, 1335, 1350, 1358, 1360, 1364, 1400, 1454, 1458, 1476, 1504, 1511, 1515, 1532, 1585, 1639, 1649, 1754, 3009, 3025, 3056, 3079, 3118, 3120, 3130, 3145, 3160, 3176, 3192, 3206, 3218, 3254, 3534
Zero-point energy: 696.0 kJ/mol
Entropy at 298.15 K (vibrations below 60 cm^-1 counted as 60): 541.6 J/(mol K)
Rotational constants (GHz): 0.574, 0.346, 0.241

CS(=O)(=O)c1ccccc1SCc1ccncn1, C12H12N2O2S2:

Frequencies (harmonic, cm-1): 28, 37, 61, 70, 98, 108, 142, 171, 196, 210, 252, 272, 279, 323, 346, 359, 376, 414, 435, 472, 507, 513, 542, 553, 600, 662, 682, 704, 732, 746, 775, 797, 807, 857, 875, 906, 916, 979, 981, 987, 991, 1007, 1016, 1022, 1055, 1064, 1100, 1133, 1143, 1149, 1180, 1184, 1187, 1230, 1248, 1277, 1301, 1307, 1346, 1348, 1363, 1419, 1453, 1465, 1470, 1476, 1485, 1508, 1602, 1608, 1622, 1627, 3059, 3090, 3164, 3169, 3178, 3182, 3187, 3191, 3202, 3206, 3211, 3219
Zero-point energy: 593.5 kJ/mol
Entropy at 298.15 K (vibrations below 60 cm^-1 counted as 60): 538.7 J/(mol K)
Rotational constants (GHz): 0.579, 0.301, 0.271

CS(=O)(=O)c1ccn(Cc2cnc[nH]2)n1, C8H10N4O2S:

Frequencies (harmonic, cm-1): 27, 40, 54, 63, 117, 142, 197, 215, 256, 299, 312, 321, 362, 393, 451, 506, 566, 598, 637, 655, 689, 696, 725, 780, 782, 791, 844, 855, 882, 934, 960, 969, 978, 1007, 1019, 1026, 1070, 1117, 1144, 1166, 1190, 1215, 1269, 1282, 1341, 1352, 1375, 1385, 1388, 1394, 1431, 1456, 1459, 1464, 1479, 1492, 1515, 1536, 1622, 3060, 3072, 3139, 3167, 3178, 3252, 3267, 3267, 3292, 3616
Zero-point energy: 500.0 kJ/mol
Entropy at 298.15 K (vibrations below 60 cm^-1 counted as 60): 489.0 J/(mol K)
Rotational constants (GHz): 1.199, 0.301, 0.268

CS(=O)(=O)c1ccnc(/C=N/O)n1, C6H7N3O3S:

Frequencies (harmonic, cm-1): 28, 73, 88, 106, 154, 191, 194, 263, 285, 296, 305, 361, 400, 455, 458, 472, 512, 541, 655, 685, 731, 790, 810, 866, 950, 958, 979, 987, 1007, 1012, 1012, 1109, 1174, 1207, 1230, 1256, 1306, 1351, 1381, 1405, 1451, 1454, 1465, 1486, 1596, 1604, 1676, 3066, 3166, 3172, 3188, 3189, 3233, 3832
Zero-point energy: 368.6 kJ/mol
Entropy at 298.15 K (vibrations below 60 cm^-1 counted as 60): 461.8 J/(mol K)
Rotational constants (GHz): 1.228, 0.444, 0.350